Reaction enthalpies from bond strengths (calculated, gas phase, 298.15 K, bond dissociation enthalpies in kcal/mol, ±0.6 kcal/mol):

C=CCC(=O)C(O)Oc1ccccc1 + ClCl → OC(Cl)Oc1ccccc1 + C=CCC(=O)Cl: ΔH -28.1 kcal/mol
  broken: C-C in C=CCC(=O)C(O)Oc1ccccc1 81.8, Cl-Cl in ClCl 57.8
  formed: C-Cl in OC(Cl)Oc1ccccc1 83.5, C-Cl in C=CCC(=O)Cl 84.2